**Bond lengths and angles, computed (isolated molecules, atoms numbered as in the SMILES, hydrogens last)**

CCC[C@@H](N=O)C(N)=O

| bond | length (Å) |
| --- | --- |
| C1-C2 | 1.522 |
| C2-C3 | 1.522 |
| C3-C4 | 1.534 |
| C4-N5 | 1.481 |
| N5=O6 | 1.208 |
| C4-C7 | 1.522 |
| C7-N8 | 1.352 |
| C7=O9 | 1.214 |

| angle | value (degrees) |
| --- | --- |
| C1-C2-C3 | 111.5 |
| C2-C3-C4 | 113.3 |
| C3-C4-N5 | 107.4 |
| C3-C4-C7 | 109.4 |
| N5-C4-C7 | 110.5 |
| C4-N5-O6 | 113.8 |
| C4-C7-N8 | 116.0 |
| C4-C7-O9 | 120.1 |
| N8-C7-O9 | 123.9 |

CCC[C@@H](N=O)C1CC1

| bond | length (Å) |
| --- | --- |
| C1-C2 | 1.523 |
| C2-C3 | 1.527 |
| C3-C4 | 1.523 |
| C4-N5 | 1.489 |
| N5=O6 | 1.209 |
| C4-C7 | 1.504 |
| C7-C8 | 1.502 |
| C8-C9 | 1.504 |
| C9-C7 | 1.501 |

| angle | value (degrees) |
| --- | --- |
| C1-C2-C3 | 113.6 |
| C2-C3-C4 | 114.2 |
| C3-C4-N5 | 107.6 |
| C3-C4-C7 | 112.4 |
| N5-C4-C7 | 106.5 |
| C4-N5-O6 | 113.6 |
| C4-C7-C8 | 118.3 |
| C4-C7-C9 | 118.9 |
| C8-C7-C9 | 60.1 |
| C7-C8-C9 | 59.9 |
| C8-C9-C7 | 60.0 |

CN(C)[C@@H](CCN)N=O

| bond | length (Å) |
| --- | --- |
| C1-N2 | 1.457 |
| N2-C3 | 1.461 |
| N2-C4 | 1.441 |
| C4-C5 | 1.524 |
| C5-C6 | 1.523 |
| C6-N7 | 1.460 |
| C4-N8 | 1.508 |
| N8=O9 | 1.208 |

| angle | value (degrees) |
| --- | --- |
| C1-N2-C3 | 110.8 |
| C1-N2-C4 | 111.2 |
| C3-N2-C4 | 114.9 |
| N2-C4-C5 | 115.5 |
| N2-C4-N8 | 110.4 |
| C5-C4-N8 | 106.3 |
| C4-C5-C6 | 113.6 |
| C5-C6-N7 | 111.7 |
| C4-N8-O9 | 112.8 |

CN(C)[C@@H](C[S@@](C)=O)N=O

| bond | length (Å) |
| --- | --- |
| C1-N2 | 1.455 |
| N2-C3 | 1.455 |
| N2-C4 | 1.432 |
| C4-C5 | 1.518 |
| C5-S6 | 1.813 |
| S6-C7 | 1.798 |
| S6=O8 | 1.481 |
| C4-N9 | 1.512 |
| N9=O10 | 1.207 |

| angle | value (degrees) |
| --- | --- |
| C1-N2-C3 | 111.8 |
| C1-N2-C4 | 115.9 |
| C3-N2-C4 | 111.9 |
| N2-C4-C5 | 113.6 |
| N2-C4-N9 | 111.5 |
| C5-C4-N9 | 105.8 |
| C4-C5-S6 | 108.3 |
| C5-S6-C7 | 95.1 |
| C5-S6-O8 | 105.9 |
| C7-S6-O8 | 106.5 |
| C4-N9-O10 | 112.9 |

CN(C)[C@@H](C[N+](=O)[O-])N=O

| bond | length (Å) |
| --- | --- |
| C1-N2 | 1.456 |
| N2-C3 | 1.458 |
| N2-C4 | 1.434 |
| C4-C5 | 1.519 |
| C5-N6 | 1.489 |
| N6=O7 | 1.222 |
| N6-O8 | 1.219 |
| C4-N9 | 1.507 |
| N9=O10 | 1.208 |

| angle | value (degrees) |
| --- | --- |
| C1-N2-C3 | 111.8 |
| C1-N2-C4 | 113.3 |
| C3-N2-C4 | 114.8 |
| N2-C4-C5 | 112.8 |
| N2-C4-N9 | 110.0 |
| C5-C4-N9 | 111.8 |
| C4-C5-N6 | 107.8 |
| C5-N6-O7 | 116.7 |
| C5-N6-O8 | 117.7 |
| O7-N6-O8 | 125.6 |
| C4-N9-O10 | 114.3 |

CN(C)[C@@H](Cc1ccc(C#N)cc1)N=O

| bond | length (Å) |
| --- | --- |
| C1-N2 | 1.456 |
| N2-C3 | 1.458 |
| N2-C4 | 1.439 |
| C4-C5 | 1.524 |
| C5-C6 | 1.504 |
| C6:C7 | 1.396 |
| C7:C8 | 1.386 |
| C8:C9 | 1.396 |
| C9-C10 | 1.434 |
| C10#N11 | 1.158 |
| C9:C12 | 1.395 |
| C12:C13 | 1.388 |
| C4-N14 | 1.505 |
| N14=O15 | 1.208 |
| C13:C6 | 1.394 |

| angle | value (degrees) |
| --- | --- |
| C1-N2-C3 | 111.5 |
| C1-N2-C4 | 112.4 |
| C3-N2-C4 | 116.2 |
| N2-C4-C5 | 113.4 |
| N2-C4-N14 | 109.1 |
| C5-C4-N14 | 107.3 |
| C4-C5-C6 | 111.5 |
| C5-C6-C7 | 120.2 |
| C5-C6-C13 | 120.9 |
| C7-C6-C13 | 118.9 |
| C6-C7-C8 | 120.9 |
| C7-C8-C9 | 119.6 |
| C8-C9-C10 | 119.9 |
| C8-C9-C12 | 120.1 |